Conformers of CO[C@H](Cc1ccc([C@@H](N)C#CO)cc1C(F)(F)F)NN, calculated (isolated molecules, atoms numbered as in the SMILES, hydrogens last, ±0.4 kJ/mol)

conformer	shape	energy above the lowest (kJ/mol)
1	C1-O2-C3-C4 -171°; O2-C3-C4-C5 166°; C3-C4-C5-C6 83°; C7-C8-C9-N10 -150°; C8-C9-N10-H31 68°	0.00
2	C1-O2-C3-C4 -81°; O2-C3-C4-C5 167°; C3-C4-C5-C6 84°; C7-C8-C9-N10 -81°; C8-C9-N10-H31 -49°	2.93
3	C1-O2-C3-C4 -165°; O2-C3-C4-C5 75°; C3-C4-C5-C6 -83°; C7-C8-C9-N10 -151°; C8-C9-N10-H31 69°	5.96
4	C1-O2-C3-C4 -81°; O2-C3-C4-C5 -72°; C3-C4-C5-C6 63°; C7-C8-C9-N10 -48°; C8-C9-N10-H31 175°	9.87
5	C1-O2-C3-C4 -164°; O2-C3-C4-C5 66°; C3-C4-C5-C6 66°; C7-C8-C9-N10 42°; C8-C9-N10-H31 67°	12.08